# Computed reaction enthalpies from bond strengths (gas phase, 298.15 K, bond dissociation enthalpies in kcal/mol, machine-learned potential, ±0.5 kcal/mol)

CC(C)c1oc(Cl)cc1Cl + chloromethane (CCl) → Cc1cc(Cl)c(C(C)C)o1 + chlorine (ClCl); broken C-Cl in CC(C)c1oc(Cl)cc1Cl 100.9, C-Cl in chloromethane (CCl) 83.6; formed C-C in Cc1cc(Cl)c(C(C)C)o1 113.0, Cl-Cl in chlorine (ClCl) 57.8; ΔH 184.5 - 170.8 = 13.7 kcal/mol